Geometry, calculated (isolated molecules, Å, at the energy minimum):

CS(=O)(=O)c1ncnc2ccccc12, C9H8N2O2S:

22
CS(=O)(=O)c1ncnc2ccccc12 C9H8N2O2S
S -1.4337 -1.7659 0.0552
C 2.3141 -0.7967 -0.5114
O -1.8500 -1.6583 1.4225
C -0.9565 2.7061 0.5074
H -1.8259 3.3029 0.7412
H -0.5475 -3.4995 -1.2701
H -2.0399 0.8671 0.4898
N 2.4505 0.4949 -0.3846
C -1.0811 1.3483 0.3688
O -2.3136 -1.3315 -0.9895
C 1.4207 2.6083 0.0541
C 0.2984 3.3376 0.3486
C 1.3231 1.2069 -0.0939
C 0.0874 -0.8296 -0.1099
H 2.3902 3.0676 -0.0703
H -0.2163 -3.7386 0.4743
C 0.0661 0.5770 0.0633
H 3.1993 -1.3739 -0.7393
C -0.9459 -3.4257 -0.2643
N 1.1627 -1.5159 -0.3878
H 0.3685 4.4100 0.4623
H -1.8707 -3.9912 -0.1665

Rotational constants (GHz): 1.167, 0.532, 0.394

OB(O)[P@@H]CBr, CH5BBrO2P:

11
OB(O)[P@@H]CBr CH5BBrO2P
H 2.0591 0.0597 0.4710
P 0.3790 -0.2176 -1.2446
O -0.2229 1.7067 0.7107
B -0.8136 0.8158 -0.1237
H -2.5163 0.0805 -0.7551
H 2.2742 -1.4888 -0.3702
O -2.1728 0.7694 -0.1870
C 1.5481 -0.8011 0.0501
Br 0.7436 -1.7413 1.5602
H -0.8646 2.1981 1.2305
H -0.4139 -1.3814 -1.3418

Rotational constants (GHz): 2.720, 1.016, 0.889